## Conformers of C=CC[C@@H]1CC[C@H]([SiH3])C1 (computed, gas phase, atoms numbered as in the SMILES, hydrogens last, from a machine-learned potential, ±0.4 kJ/mol)

conformer  shape                                 relative energy (kJ/mol)
1          C1-C2-C3-C4 -119°; C2-C3-C4-C5 -178°  0.0
2          C1-C2-C3-C4 119°; C2-C3-C4-C5 -64°    0.2
3          C1-C2-C3-C4 -115°; C2-C3-C4-C5 -63°   0.9
4          C1-C2-C3-C4 115°; C2-C3-C4-C5 -179°   1.0
5          C1-C2-C3-C4 9°; C2-C3-C4-C5 -174°     3.8